Computed electron affinities of radicals (gas phase, 298.15 K, machine-learned potential, ±2 kJ/mol)

radical,anion,electron affinity (kJ/mol)
COCC(=CC[NH])C1CC1,COCC(=CC[NH-])C1CC1,104.0
[CH2]S(=O)(=O)C(=CP(C)C)C1CC1,[CH2-]S(=O)(=O)C(=CP(C)C)C1CC1,224.5
[CH2]S(=O)(=O)C(=Cc1ccccc1)C1CC1,[CH2-]S(=O)(=O)C(=Cc1ccccc1)C1CC1,232.0
[CH2]S(=O)(=O)C(=Cc1ccc([N+](=O)[O-])cc1)C1CC1,[CH2-]S(=O)(=O)C(=Cc1ccc([N+](=O)[O-])cc1)C1CC1,265.3
CP(C)C=C(C([NH])=O)C1CC1,CP(C)C=C(C([NH-])=O)C1CC1,304.5